**Computed conformers (isolated molecules, atoms numbered as in the SMILES, hydrogens last, ±0.4 kJ/mol)**

C=CCC(O)(O)Cc1ccc(OC)cc1

conformer	shape	energy above the lowest (kJ/mol)
1	C1-C2-C3-C4 -106°; C2-C3-C4-O5 -61°; C3-C4-O5-H21 -176°; C3-C4-O6-H22 -51°; C3-C4-C7-C8 172°	0.0
2	C1-C2-C3-C4 106°; C2-C3-C4-O5 -59°; C3-C4-O5-H21 51°; C3-C4-O6-H22 177°; C3-C4-C7-C8 -172°	0.2
3	C1-C2-C3-C4 121°; C2-C3-C4-O5 59°; C3-C4-O5-H21 -171°; C3-C4-O6-H22 -66°; C3-C4-C7-C8 171°	3.7
4	C1-C2-C3-C4 -106°; C2-C3-C4-O5 -61°; C3-C4-O5-H21 172°; C3-C4-O6-H22 -43°; C3-C4-C7-C8 -55°	3.9
5	C1-C2-C3-C4 -124°; C2-C3-C4-O5 -179°; C3-C4-O5-H21 -170°; C3-C4-O6-H22 -70°; C3-C4-C7-C8 169°	4.7

C=CCC(O)(O)c1ccc([N+](=O)[O-])cc1

conformer	shape	energy above the lowest (kJ/mol)
1	C1-C2-C3-C4 -106°; C2-C3-C4-O5 -62°; C3-C4-O5-H21 174°; C3-C4-O6-H22 -45°; C3-C4-C7-C8 -97°	0.0
2	C1-C2-C3-C4 -119°; C2-C3-C4-O5 -177°; C3-C4-O5-H21 55°; C3-C4-O6-H22 -178°; C3-C4-C7-C8 91°	7.0
3	C1-C2-C3-C4 120°; C2-C3-C4-O5 -59°; C3-C4-O5-H21 -48°; C3-C4-O6-H22 178°; C3-C4-C7-C8 76°	7.8
4	C1-C2-C3-C4 111°; C2-C3-C4-O5 -64°; C3-C4-O5-H21 -177°; C3-C4-O6-H22 56°; C3-C4-C7-C8 -89°	10.2

C=CCC(O)(O)c1cccs1

conformer	shape	energy above the lowest (kJ/mol)
1	C1-C2-C3-C4 -107°; C2-C3-C4-O5 58°; C3-C4-O5-H17 -43°; C3-C4-O6-H18 179°; C3-C4-C7-C8 -97°	0.0
2	C1-C2-C3-C4 -118°; C2-C3-C4-O5 -179°; C3-C4-O5-H17 53°; C3-C4-O6-H18 178°; C3-C4-C7-C8 -88°	6.1
3	C1-C2-C3-C4 -122°; C2-C3-C4-O5 55°; C3-C4-O5-H17 43°; C3-C4-O6-H18 177°; C3-C4-C7-C8 -78°	6.8
4	C1-C2-C3-C4 -101°; C2-C3-C4-O5 -52°; C3-C4-O5-H17 59°; C3-C4-O6-H18 177°; C3-C4-C7-C8 98°	10.9

C=CCCC(O)(O)C(=C)C

conformer	shape	energy above the lowest (kJ/mol)
1	C1-C2-C3-C4 122°; C2-C3-C4-C5 -68°; C3-C4-C5-O6 66°; C4-C5-O6-H18 -53°; C4-C5-O7-H19 179°	0.0
2	C1-C2-C3-C4 117°; C2-C3-C4-C5 176°; C3-C4-C5-O6 178°; C4-C5-O6-H18 57°; C4-C5-O7-H19 -180°	0.6
3	C1-C2-C3-C4 1°; C2-C3-C4-C5 177°; C3-C4-C5-O6 178°; C4-C5-O6-H18 -179°; C4-C5-O7-H19 -59°	1.5
4	C1-C2-C3-C4 0°; C2-C3-C4-C5 -178°; C3-C4-C5-O6 61°; C4-C5-O6-H18 176°; C4-C5-O7-H19 63°	4.3
5	C1-C2-C3-C4 -116°; C2-C3-C4-C5 -180°; C3-C4-C5-O6 58°; C4-C5-O6-H18 -61°; C4-C5-O7-H19 -178°	5.3